Reaction enthalpies from bond strengths (computed, gas phase, 298.15 K, bond dissociation enthalpies in kJ/mol, from a machine-learned potential, ±2 kJ/mol)

CC1CN(Cl)CCO1 + bromine (BrBr) → bromomethane (CBr) + ClN1CCOC(Br)C1: ΔH -1.6 kJ/mol
  broken: C-C in CC1CN(Cl)CCO1 376.6, Br-Br in bromine (BrBr) 192.5
  formed: C-Br in bromomethane (CBr) 293.5, C-Br in ClN1CCOC(Br)C1 277.2

CC1CN(F)CCO1 + hydrogen ([H][H]) → hydrogen fluoride (F) + CC1CNCCO1: ΔH -232.3 kJ/mol
  broken: F-N in CC1CN(F)CCO1 298.4, H-H in hydrogen ([H][H]) 435.4
  formed: F-H in hydrogen fluoride (F) 570.3, N-H in CC1CNCCO1 395.8

CC1CN(N(C)C)CCO1 + hydrogen ([H][H]) → dimethylamine (CNC) + CC1CNCCO1: ΔH -113.3 kJ/mol
  broken: N-N in CC1CN(N(C)C)CCO1 239.7, H-H in hydrogen ([H][H]) 435.4
  formed: N-H in dimethylamine (CNC) 392.6, N-H in CC1CNCCO1 395.8

CCC1CN(Br)CCO1 + chloromethane (CCl) → CCCC1CN(Br)CCO1 + hydrogen chloride (Cl): ΔH -31.1 kJ/mol
  broken: C-H in CCC1CN(Br)CCO1 425.3, C-Cl in chloromethane (CCl) 349.7
  formed: C-C in CCCC1CN(Br)CCO1 375.0, H-Cl in hydrogen chloride (Cl) 431.1